Geometry (computed, gas phase, Å, at the energy minimum)

C=Cc1cc(C(=O)OC)cc(CC)n1, C11H13NO2:

27
C11H13NO2
C -1.309 0.105 0.058
H -2.890 -0.126 -2.046
C -2.453 0.180 4.078
H 4.291 -0.946 -1.882
C -0.731 0.264 2.512
H -0.508 0.044 -3.962
C 2.766 0.358 -1.059
H 3.381 0.715 -0.233
H 3.214 -1.738 -0.730
H -2.303 -0.135 -4.406
H 2.845 1.079 -1.872
C 0.978 0.326 0.725
O 0.066 0.380 3.409
O -2.052 0.149 2.704
H -2.003 -0.649 4.619
C 1.330 0.295 -0.624
C -1.855 -0.040 -2.353
C -1.538 -0.044 -3.650
C -0.364 0.229 1.068
H -3.532 0.092 4.068
C -0.873 0.083 -1.267
H -2.361 0.030 0.291
H 1.725 0.425 1.499
H -2.145 1.115 4.539
N 0.423 0.175 -1.596
H 2.639 -1.362 -2.355
C 3.261 -1.006 -1.536

Rotational constants (GHz): 0.977, 0.436, 0.310

C#Cc1ccc(OC[C@@]23CCNC[C@]2(N)CS3)cc1, C15H18N2OS:

37
C15H18N2OS
C -0.183 -0.525 2.519
N 2.456 0.522 0.401
H 2.769 -1.218 3.814
C -0.951 -0.522 -1.536
H -1.203 -0.397 2.891
H 2.369 3.055 2.198
O -0.313 -0.409 -0.341
H 2.302 1.212 3.642
H -0.187 -1.371 1.831
C -2.413 0.212 -3.298
C -2.772 -1.167 -5.295
S -0.006 2.364 2.510
H -1.075 -2.806 -4.035
C 1.754 1.005 1.569
C -1.281 -1.902 -3.482
H 0.542 -1.830 4.058
H -0.250 1.653 -0.166
N 2.129 -0.838 3.130
C -2.156 -0.949 -4.023
H -3.749 -1.515 -7.313
H -2.039 1.343 -1.523
C 2.510 0.528 2.809
C -3.291 -1.353 -6.369
H 1.891 0.616 -0.432
C -1.818 0.434 -2.059
C 0.769 -0.843 3.658
C -0.686 -1.691 -2.253
C -0.550 0.775 0.413
H 0.648 -0.109 4.467
H 3.574 0.573 2.578
H 1.472 2.990 0.658
H 2.632 -0.470 0.515
C 0.222 0.705 1.723
H -0.011 -2.419 -1.826
H -1.617 0.867 0.638
H -3.087 0.952 -3.706
C 1.599 2.530 1.636

Rotational constants (GHz): 0.903, 0.153, 0.145

CC(=O)NC[C@@H](Br)OC(C)=O, C6H10BrNO3:

21
C6H10BrNO3
H -1.312 2.251 -3.819
H 2.716 -0.601 3.182
Br -1.662 -1.659 0.640
H 0.838 -1.610 -1.022
O -0.274 0.348 3.021
C -0.118 -0.455 0.506
C -1.666 1.446 -3.182
H 1.383 0.073 -0.879
O 0.851 -0.814 1.448
C 0.514 -0.584 -0.864
H -1.027 -0.859 -2.281
H 1.648 -0.347 4.589
H 1.669 -1.903 3.728
O 0.017 2.010 -1.576
H -2.556 1.796 -2.661
C -0.603 1.140 -2.159
H -0.516 0.534 0.701
H -1.928 0.584 -3.790
N -0.374 -0.185 -1.923
C 0.656 -0.342 2.719
C 1.747 -0.823 3.621

Rotational constants (GHz): 1.089, 0.490, 0.386